## Reaction enthalpies from bond strengths (calculated, gas phase, 298.15 K, bond dissociation enthalpies in kcal/mol, machine-learned potential, ±0.5 kcal/mol)

COCC(Cl)CO + chlorine (ClCl) -> COCC(Cl)Cl + OCCl
Broken: C-C in COCC(Cl)CO 87.5, Cl-Cl in chlorine (ClCl) 57.8
Formed: C-Cl in COCC(Cl)Cl 79.6, C-Cl in OCCl 83.2
ΔH = 145.3 - 162.8 = -17.5 kcal/mol

CC(C)C1CC1C1CCC1 + methane (C) -> isobutane (CC(C)C) + cyclopropylcyclobutane (C1CC(C2CC2)C1)
Broken: C-C in CC(C)C1CC1C1CCC1 97.6, C-H in methane (C) 104.7
Formed: C-C in isobutane (CC(C)C) 88.2, C-H in cyclopropylcyclobutane (C1CC(C2CC2)C1) 108.7
ΔH = 202.3 - 196.9 = 5.4 kcal/mol